**Computed geometry of O=c1ccoc(S)c1, C5H4O2S (gas phase, Å, at the energy minimum)**

Rotational constants (GHz): 3.739, 1.242, 0.932

12
O=c1ccoc(S)c1
O 0.386 -0.665 2.503
C 0.357 -0.343 1.324
C 1.560 -0.066 0.539
C 1.468 0.276 -0.751
O 0.291 0.396 -1.420
C -0.851 0.157 -0.734
S -2.213 0.390 -1.812
C -0.879 -0.198 0.565
H 2.527 -0.141 1.010
H 2.300 0.491 -1.400
H -3.129 0.082 -0.890
H -1.817 -0.379 1.066